Bonds broken and formed (computed, gas phase, 298.15 K, bond dissociation enthalpies in kJ/mol, ±2 kJ/mol)

COC1CCCC(F)C1 + [H][H] (hydrogen) -> C (methane) + OC1CCCC(F)C1: ΔH -96.0 kJ/mol
  broken: C-O in COC1CCCC(F)C1 351.3, H-H in [H][H] (hydrogen) 435.4
  formed: C-H in C (methane) 438.0, O-H in OC1CCCC(F)C1 444.7